# Calculated bond lengths and angles (isolated molecules, atoms numbered as in the SMILES, hydrogens last)

## CN(C)[C@H]1C[C@@H](CO)CO1

bond	length (Å)
C1-N2	1.455
N2-C3	1.457
N2-C4	1.439
C4-C5	1.533
C5-C6	1.526
C6-C7	1.507
C7-O8	1.422
C6-C9	1.522
C9-O10	1.421
O10-C4	1.441
C1-H11	1.097
C1-H12	1.088
C1-H13	1.088
C3-H14	1.089
C3-H15	1.089
C3-H16	1.097
C4-H17	1.090
C5-H18	1.087
C5-H19	1.090
C6-H20	1.092
C7-H21	1.096
C7-H22	1.094
O8-H23	0.958
C9-H24	1.098
C9-H25	1.086

angle	value (degrees)
C1-N2-C3	109.5
C1-N2-C4	113.8
C3-N2-C4	111.2
N2-C4-C5	114.0
N2-C4-O10	113.4
C5-C4-O10	106.1
C4-C5-C6	104.3
C5-C6-C7	113.7
C5-C6-C9	101.2
C7-C6-C9	113.7
C6-C7-O8	107.7
C6-C9-O10	105.0
C9-O10-C4	109.3

## CN(C)[C@H]1C[C@H](F)CO1

bond	length (Å)
C1-N2	1.457
N2-C3	1.455
N2-C4	1.427
C4-C5	1.523
C5-C6	1.510
C6-F7	1.395
C6-C8	1.517
C8-O9	1.420
O9-C4	1.448
C1-H10	1.089
C1-H11	1.096
C1-H12	1.088
C3-H13	1.087
C3-H14	1.096
C3-H15	1.088
C4-H16	1.092
C5-H17	1.086
C5-H18	1.089
C6-H19	1.088
C8-H20	1.089
C8-H21	1.093

angle	value (degrees)
C1-N2-C3	110.0
C1-N2-C4	111.6
C3-N2-C4	114.8
N2-C4-C5	115.8
N2-C4-O9	112.1
C5-C4-O9	104.6
C4-C5-C6	102.2
C5-C6-F7	108.9
C5-C6-C8	102.8
F7-C6-C8	109.3
C6-C8-O9	106.7
C8-O9-C4	110.1

## CN(C)[C@H]1C[C@@H](F)CO1

bond	length (Å)
C1-N2	1.456
N2-C3	1.455
N2-C4	1.427
C4-C5	1.540
C5-C6	1.516
C6-F7	1.393
C6-C8	1.512
C8-O9	1.412
O9-C4	1.446
C1-H10	1.095
C1-H11	1.086
C1-H12	1.088
C3-H13	1.096
C3-H14	1.089
C3-H15	1.089
C4-H16	1.093
C5-H17	1.088
C5-H18	1.086
C6-H19	1.088
C8-H20	1.097
C8-H21	1.087

angle	value (degrees)
C1-N2-C3	110.4
C1-N2-C4	114.3
C3-N2-C4	111.9
N2-C4-C5	114.7
N2-C4-O9	111.8
C5-C4-O9	105.5
C4-C5-C6	105.1
C5-C6-F7	109.9
C5-C6-C8	102.4
F7-C6-C8	109.4
C6-C8-O9	105.3
C8-O9-C4	108.8

## CN(C)[C@H]1C[C@H](N)CO1

bond	length (Å)
C1-N2	1.455
N2-C3	1.456
N2-C4	1.437
C4-C5	1.533
C5-C6	1.526
C6-N7	1.460
C6-C8	1.525
C8-O9	1.421
O9-C4	1.447
C1-H10	1.087
C1-H11	1.089
C1-H12	1.097
C3-H13	1.097
C3-H14	1.089
C3-H15	1.089
C4-H16	1.090
C5-H17	1.087
C5-H18	1.086
C6-H19	1.090
N7-H20	1.012
N7-H21	1.014
C8-H22	1.096
C8-H23	1.089

angle	value (degrees)
C1-N2-C3	109.5
C1-N2-C4	114.0
C3-N2-C4	111.4
N2-C4-C5	114.2
N2-C4-O9	113.4
C5-C4-O9	105.7
C4-C5-C6	104.4
C5-C6-N7	110.1
C5-C6-C8	100.2
N7-C6-C8	114.3
C6-C8-O9	104.5
C8-O9-C4	108.6

## CN(C)[C@H]1CO[C@@H](C=O)C1

bond	length (Å)
C1-N2	1.455
N2-C3	1.454
N2-C4	1.451
C4-C5	1.526
C5-O6	1.426
O6-C7	1.422
C7-C8	1.508
C8=O9	1.205
C7-C10	1.527
C10-C4	1.525
C1-H11	1.088
C1-H12	1.101
C1-H13	1.088
C3-H14	1.088
C3-H15	1.101
C3-H16	1.087
C4-H17	1.104
C5-H18	1.088
C5-H19	1.094
C7-H20	1.092
C8-H21	1.106
C10-H22	1.093
C10-H23	1.086

angle	value (degrees)
C1-N2-C3	109.6
C1-N2-C4	110.5
C3-N2-C4	110.9
N2-C4-C5	112.6
N2-C4-C10	113.6
C5-C4-C10	101.0
C4-C5-O6	106.2
C5-O6-C7	110.1
O6-C7-C8	109.3
O6-C7-C10	106.3
C8-C7-C10	111.0
C7-C8-O9	123.7
C7-C10-C4	102.1

## CN(C)[C@H]1CO[C@@H](Cc2ccccc2)C1

bond	length (Å)
C1-N2	1.453
N2-C3	1.452
N2-C4	1.452
C4-C5	1.525
C5-O6	1.419
O6-C7	1.433
C7-C8	1.529
C8-C9	1.503
C9:C10	1.395
C10:C11	1.392
C11:C12	1.390
C12:C13	1.392
C13:C14	1.390
C7-C15	1.527
C15-C4	1.526
C14:C9	1.397
C1-H16	1.089
C1-H17	1.088
C1-H18	1.102
C3-H19	1.102
C3-H20	1.087
C3-H21	1.088
C4-H22	1.105
C5-H23	1.088
C5-H24	1.096
C7-H25	1.093
C8-H26	1.091
C8-H27	1.093
C10-H28	1.083
C11-H29	1.081
C12-H30	1.081
C13-H31	1.081
C14-H32	1.081
C15-H33	1.091
C15-H34	1.088

angle	value (degrees)
C1-N2-C3	109.6
C1-N2-C4	110.7
C3-N2-C4	111.1
N2-C4-C5	112.9
N2-C4-C15	113.5
C5-C4-C15	100.5
C4-C5-O6	105.5
C5-O6-C7	109.6
O6-C7-C8	110.0
O6-C7-C15	106.4
C8-C7-C15	115.2
C7-C8-C9	113.8
C8-C9-C10	121.0
C8-C9-C14	120.5